# Electron affinities of radicals, calculated (gas phase, 298.15 K, from a machine-learned potential, ±0.02 eV)

| radical | anion | electron affinity (eV) |
| --- | --- | --- |
| [CH2]C(=O)NCC(C)OC(C)=O | [CH2-]C(=O)NCC(C)OC(C)=O | 1.729 |
| [CH2]C(=O)OC(C)CC(C)C | [CH2-]C(=O)OC(C)CC(C)C | 1.834 |
| [CH2]C(=O)OC(C)CC(F)F | [CH2-]C(=O)OC(C)CC(F)F | 2.033 |
| [CH2]C(=O)OC(C)CB(O)O | [CH2-]C(=O)OC(C)CB(O)O | 2.120 |
| [CH2]C(=O)OC(C)CNC(C)=O | [CH2-]C(=O)OC(C)CNC(C)=O | 2.402 |
| CC(=O)[N]CC(C)OC(C)=O | CC(=O)[N-]CC(C)OC(C)=O | 2.927 |
| CC(=O)OC(C)CB([O])O | CC(=O)OC(C)CB([O-])O | 3.227 |